**Conformers, calculated (gas phase, atoms numbered as in the SMILES, hydrogens last, ±0.4 kJ/mol)**

Nc1ccc([C@@H]2CC[C@@H]2C(F)(F)F)cc1

| conformer | shape | energy above the lowest (kJ/mol) |
| --- | --- | --- |
| 1 | H16-N1-C2-C3 27°; C4-C5-C6-C7 -172°; C8-C9-C10-F11 -51° | 0.0 |
| 2 | H16-N1-C2-C3 -157°; C4-C5-C6-C7 -164°; C8-C9-C10-F11 -169° | 1.5 |

Nc1ccc([C@@H]2CC[C@H]2C(F)(F)F)cc1

| conformer | shape | energy above the lowest (kJ/mol) |
| --- | --- | --- |
| 1 | H16-N1-C2-C3 -26°; C4-C5-C6-C7 -132°; C8-C9-C10-F11 53° | 0.0 |
| 2 | H16-N1-C2-C3 27°; C4-C5-C6-C7 137°; C8-C9-C10-F11 55° | 1.8 |